**Tautomers (calculated, isolated molecules, 298.15 K, machine-learned potential, ±2 kJ/mol)**

tautomer A,tautomer B,ΔH (A to B) (kJ/mol),ΔG (A to B) (kJ/mol),B at equilibrium (%)
OC=C(C=Cc1ccco1)B(O)O,O=CC(C=Cc1ccco1)B(O)O,-6,-5,86
C=CC(N)C(O)=NCCO,C=CC(N)C(=O)NCCO,-63,-63,>99
C=CC(=N)C(O)NCCO,C=CC(N)C(=O)NCCO,-80,-81,>99
C=CC(N)=C(O)NCCO,C=CC(N)C(=O)NCCO,-74,-73,>99
N#CC1=C(O)CCC(C(N)=O)C1,N#CC1CC(C(N)=O)CCC1=O,-7,-7,95
N#CC1CC(=C(N)O)CC=C1O,N#CC1CC(C(N)=O)CCC1=O,-136,-137,>99
N#CC1CC(C(=N)O)CCC1=O,N#CC1CC(C(N)=O)CCC1=O,-51,-53,>99
N#CC1=C(O)CCC(=C(N)O)C1,N#CC1CC(C(N)=O)CCC1=O,-105,-106,>99
Clc1ncc(-c2ccccc2)[nH]1,Clc1nc(-c2ccccc2)c[nH]1,-4,-4,82
C=C(O)C1CCCCC1CC,CCC1CCCCC1C(C)=O,-48,-50,>99
CCC1CCCCC1=C(C)O,CCC1CCCCC1C(C)=O,-53,-53,>99
CC(O)=C1CCN(S)CC1,CC(=O)C1CCN(S)CC1,-46,-47,>99
C=C(O)C1CCN(S)CC1,CC(=O)C1CCN(S)CC1,-57,-59,>99
CS(=O)(=O)C=C(O)OCC(=O)O,CS(=O)(=O)CC(=O)OCC(=O)O,-66,-69,>99
CS(=O)(=O)C=C(O)OC=C(O)O,CS(=O)(=O)CC(=O)OCC(=O)O,-172,-171,>99
CS(=O)(=O)CC(=O)OC=C(O)O,CS(=O)(=O)CC(=O)OCC(=O)O,-94,-96,>99
COc1ccc2[nH]c(=NC(C)=O)[nH]c2c1,COc1ccc2nc(NC(C)=O)[nH]c2c1,-15,-15,>99
C=C(O)Nc1nc2ccc(OC)cc2[nH]1,COc1ccc2nc(NC(C)=O)[nH]c2c1,-107,-108,>99
C=C(O)Nc1nc2cc(OC)ccc2[nH]1,COc1ccc2nc(NC(C)=O)[nH]c2c1,-105,-106,>99
COc1ccc2[nH]c(N=C(C)O)nc2c1,COc1ccc2nc(NC(C)=O)[nH]c2c1,-16,-19,>99